Calculated geometry and vibrations (isolated molecules, Å, at the energy minimum):

**N#CC[C@H](N)c1ccncc1, C8H9N3**

20
N#CC[C@H](N)c1ccncc1 C8H9N3
C 0.8482 1.1285 -1.3488
C 2.1312 1.5384 -1.9182
C -2.0783 0.2369 1.9760
N 1.7515 -0.9995 -0.6099
H -2.5076 0.7927 2.7994
C -2.3000 -1.4569 0.4769
C -1.0524 -1.2040 -0.0810
C -0.8196 0.5690 1.4896
N 3.1737 1.8232 -2.3293
C 1.0580 0.1940 -0.1475
C -0.2863 -0.1639 0.4352
H -0.2634 1.3824 1.9369
H -0.6761 -1.8093 -0.8928
H -2.9120 -2.2630 0.0933
H 1.9125 -1.6315 0.1634
H 2.6580 -0.7532 -0.9887
H 0.2726 0.6057 -2.1119
H 1.6159 0.7534 0.6126
H 0.2958 2.0159 -1.0439
N -2.8218 -0.7587 1.4889

Frequencies (harmonic, cm-1): 36, 74, 84, 161, 234, 269, 296, 359, 380, 384, 434, 542, 562, 624, 676, 759, 823, 834, 857, 896, 917, 962, 986, 1008, 1009, 1026, 1088, 1102, 1124, 1197, 1226, 1243, 1258, 1288, 1304, 1358, 1386, 1416, 1447, 1466, 1531, 1613, 1647, 1666, 2295, 2992, 3072, 3127, 3172, 3176, 3189, 3210, 3499, 3586
Zero-point energy: 424 kJ/mol
Entropy at 298.15 K (vibrations below 60 cm^-1 counted as 60): 413.0 J/(mol K)
Rotational constants (GHz): 3.136, 0.573, 0.535

**N#CCC[C@H](N)C#N, C5H7N3**

15
N#CCC[C@H](N)C#N C5H7N3
C 0.4653 -2.2390 -0.2851
C -0.2913 1.5515 1.5742
C 0.7958 -1.0227 -1.0275
C -0.4602 0.4650 0.5867
H 0.0263 -0.8642 -1.7803
H 1.7469 -1.1741 -1.5348
N -1.4857 0.7479 -0.4071
H 1.1659 1.0630 -0.6837
N 0.1904 -3.1702 0.3427
H -0.7627 -0.4286 1.1350
H 1.6449 0.0319 0.6582
H -1.3412 1.6655 -0.8093
C 0.8777 0.1886 -0.0990
H -2.4030 0.7515 0.0174
N -0.1691 2.4337 2.3124

Frequencies (harmonic, cm-1): 51, 84, 152, 199, 236, 271, 316, 364, 417, 530, 567, 594, 781, 850, 868, 969, 992, 1008, 1071, 1155, 1169, 1252, 1296, 1337, 1371, 1400, 1415, 1476, 1491, 1669, 2282, 2297, 3058, 3073, 3080, 3114, 3134, 3508, 3596
Zero-point energy: 314 kJ/mol
Entropy at 298.15 K (vibrations below 60 cm^-1 counted as 60): 381.6 J/(mol K)
Rotational constants (GHz): 3.916, 1.102, 1.053

**N#CCC[C@H](N)CC(=O)O, C6H10N2O2**

20
N#CCC[C@H](N)CC(=O)O C6H10N2O2
N 0.5136 -1.3268 -0.7229
C -0.0239 1.0177 -1.0337
H 0.9101 0.1304 0.6765
H -0.2488 -1.6757 -1.2921
H -0.4229 1.9096 -0.5489
C 1.3086 1.3481 -1.7069
C 0.1070 -0.1145 -0.0219
H 1.7491 0.4351 -2.1045
N 2.9614 2.4114 0.0241
H 0.7432 -2.0473 -0.0514
H -2.0217 -0.5185 0.1244
O -0.1136 -1.9128 2.1635
H -1.4580 0.6949 1.2504
H -2.1290 -2.0963 3.1906
C 2.2493 1.9413 -0.7563
O -2.2729 -1.4331 2.5034
H -0.7368 0.7222 -1.8077
C -1.0958 -1.2837 1.8651
C -1.1860 -0.2512 0.7763
H 1.1671 2.0491 -2.5280

Frequencies (harmonic, cm-1): 37, 54, 65, 116, 151, 214, 281, 314, 321, 359, 368, 450, 514, 538, 597, 642, 665, 809, 852, 881, 896, 908, 983, 1012, 1051, 1104, 1144, 1161, 1179, 1222, 1252, 1300, 1328, 1347, 1368, 1402, 1425, 1434, 1459, 1478, 1490, 1661, 1813, 2296, 3035, 3039, 3060, 3073, 3084, 3094, 3126, 3491, 3587, 3767
Zero-point energy: 432 kJ/mol
Entropy at 298.15 K (vibrations below 60 cm^-1 counted as 60): 431.6 J/(mol K)
Rotational constants (GHz): 2.620, 0.605, 0.581

**N#CCC[C@H](N)Cc1ccccc1, C11H14N2**

27
N#CCC[C@H](N)Cc1ccccc1 C11H14N2
C 0.2756 4.7366 0.9182
C 0.6645 2.3238 0.5219
H -0.5678 1.1009 -0.7232
H 1.6494 -0.2164 0.8888
H -0.8917 3.5570 -0.3365
H -0.3988 -4.4423 0.8476
C 1.0673 -0.0954 -0.0288
H 1.7548 0.2435 -0.8076
C -0.0485 -1.5853 -1.7171
C -0.3056 -3.6430 0.1258
H -1.4435 -0.1907 1.0267
C -0.6724 -2.7712 -2.0838
C 0.4542 -1.4087 -0.4261
C -0.3587 3.4560 0.6098
C 0.0041 0.9900 0.2035
N -0.9596 0.6699 1.2515
H 0.7119 -2.3351 1.4899
C -0.8043 -3.8045 -1.1609
H 0.0542 -0.7867 -2.4415
H -1.0536 -2.8905 -3.0882
H -1.2888 -4.7279 -1.4453
C 0.3184 -2.4521 0.4880
H 1.2016 2.2459 1.4711
H -0.4715 0.5020 2.1248
H 1.4058 2.5577 -0.2429
N 0.8025 5.7370 1.1603
H -1.0995 3.2297 1.3739

Frequencies (harmonic, cm-1): 33, 43, 57, 80, 119, 126, 227, 265, 278, 283, 351, 370, 412, 444, 457, 526, 536, 616, 629, 713, 761, 774, 830, 860, 870, 886, 931, 939, 966, 988, 1006, 1018, 1021, 1040, 1050, 1074, 1108, 1144, 1160, 1173, 1194, 1199, 1234, 1269, 1291, 1320, 1332, 1347, 1359, 1377, 1399, 1427, 1481, 1485, 1489, 1499, 1533, 1632, 1653, 1660, 2296, 3019, 3025, 3038, 3065, 3074, 3090, 3125, 3167, 3170, 3186, 3196, 3208, 3478, 3566
Zero-point energy: 604 kJ/mol
Entropy at 298.15 K (vibrations below 60 cm^-1 counted as 60): 471.6 J/(mol K)
Rotational constants (GHz): 2.799, 0.287, 0.280

**N#CCC[C@H](N)S, C4H8N2S**

15
N#CCC[C@H](N)S C4H8N2S
H 0.9193 1.7561 -0.1627
H -2.0630 -2.3362 -0.8625
H 1.3757 1.6601 1.5414
H 0.2595 -1.2461 -0.5695
H -0.9337 -0.2260 -2.2469
N 3.1440 -0.4473 0.0135
C -0.5534 -0.5829 -0.2784
C 1.1132 1.0738 0.6625
S -1.9538 -1.6424 0.2755
C -0.1297 0.2265 0.9403
N -0.8382 0.2953 -1.3869
H -0.9450 0.8935 1.2282
H -1.7128 0.7818 -1.2330
H 0.0566 -0.4474 1.7759
C 2.2612 0.2413 0.3025

Frequencies (harmonic, cm-1): 50, 87, 201, 216, 237, 283, 316, 364, 380, 452, 570, 716, 819, 830, 869, 904, 990, 1006, 1060, 1157, 1175, 1240, 1255, 1323, 1370, 1379, 1433, 1474, 1491, 1666, 2296, 2706, 3049, 3078, 3092, 3110, 3131, 3505, 3596
Zero-point energy: 316 kJ/mol
Entropy at 298.15 K (vibrations below 60 cm^-1 counted as 60): 379.6 J/(mol K)
Rotational constants (GHz): 3.961, 1.097, 1.061

**N#CCC[C@H](N)c1ccccc1, C10H12N2**

24
N#CCC[C@H](N)c1ccccc1 C10H12N2
H -1.8343 0.3398 -0.8538
C 0.6189 -0.2456 0.0516
C -2.1809 0.8566 0.0414
N -3.3735 -0.8923 1.5852
C 0.0692 0.5408 1.2174
H 0.7767 1.8037 2.6602
H 1.7915 1.3782 -0.7071
C 1.5255 -1.6709 -2.1765
H 1.8758 -2.2197 -3.0392
C 1.4748 0.3573 -0.8717
C -2.8604 -0.1216 0.8926
N 1.1364 1.3178 1.8483
H -0.4346 -2.0418 0.5642
C 0.2291 -1.5681 -0.1487
C 1.9243 -0.3513 -1.9791
H -0.5473 2.2430 0.0758
H -1.3763 2.0792 1.6214
H -0.3986 -0.1739 1.9052
H 1.8681 0.6996 2.1745
H -2.9109 1.6029 -0.2687
C -1.0065 1.5252 0.7560
H 0.3680 -3.3043 -1.4018
C 0.6789 -2.2792 -1.2581
H 2.5861 0.1245 -2.6893

Frequencies (harmonic, cm-1): 35, 49, 93, 111, 208, 223, 245, 269, 343, 366, 382, 413, 463, 546, 592, 597, 626, 716, 754, 777, 834, 860, 868, 897, 941, 996, 1009, 1014, 1021, 1024, 1048, 1069, 1106, 1111, 1172, 1183, 1197, 1221, 1235, 1278, 1325, 1347, 1357, 1366, 1401, 1425, 1478, 1488, 1493, 1532, 1633, 1651, 1659, 2294, 2991, 3043, 3066, 3101, 3116, 3170, 3181, 3190, 3198, 3207, 3496, 3584
Zero-point energy: 530 kJ/mol
Entropy at 298.15 K (vibrations below 60 cm^-1 counted as 60): 437.7 J/(mol K)
Rotational constants (GHz): 1.384, 0.691, 0.548